Geometry of CCOc1cc(NO)c([Si](C)(C)C)c2c[nH]nc12, C12H19N3O2Si, calculated (gas phase, Å, at the energy minimum)

37
CCOc1cc(NO)c([Si](C)(C)C)c2c[nH]nc12
O 0.6521 -2.7002 1.5373
C -0.3273 -1.4224 -0.8440
C 0.4155 0.5269 0.5049
C -0.8853 2.6378 -0.3113
C -1.9172 -2.5403 -2.8642
Si 1.5153 1.1682 1.8887
H 1.9799 -2.1294 0.2573
H -0.2208 -2.4875 -0.9859
H -0.8898 -2.7894 -3.1430
N 1.3913 -1.6242 0.9108
C 0.4653 -0.8046 0.1727
H -2.2920 3.5713 -1.5702
O -2.0031 -1.1505 -2.5734
H 0.0664 3.1151 2.5039
N -1.8108 2.7376 -1.2854
C 3.3184 1.0861 1.4101
C -1.3012 0.7063 -1.3058
H -2.8391 -3.8780 -4.2555
H 3.5024 1.6363 0.4861
C -0.5058 1.2971 -0.2790
H 1.7073 -0.7467 3.4509
H 1.7183 3.3033 3.0811
H 0.6420 -2.4283 2.4591
H -2.6006 -2.2379 -4.8741
H -2.1790 -3.1150 -1.9721
H 1.3521 3.6135 1.3905
N -2.0973 1.5934 -1.9179
C -1.2088 -0.6877 -1.5900
H 0.1540 0.0820 3.6642
H -3.8887 -2.5626 -3.7100
H 3.9410 1.5283 2.1907
C 1.2199 0.2274 3.4809
H 1.6303 0.7787 4.3290
C 1.1137 2.9672 2.2363
C -2.8718 -2.8208 -3.9968
H -0.5824 3.4940 0.2609
H 3.6355 0.0547 1.2634

Rotational constants (GHz): 0.573, 0.262, 0.194